Tautomeric equilibria (computed, gas phase, 298.15 K, machine-learned potential, ±0.013 eV)

tautomer A: tautomer B | ΔH (A to B) (eV) | ΔG (A to B) (eV)
- C=C(O)CO[SiH3]: CC(=O)CO[SiH3] | -0.507 | -0.521
- CC(O)=CO[SiH3]: CC(=O)CO[SiH3] | -0.313 | -0.316